Bonds broken and formed (computed, gas phase, 298.15 K, bond dissociation enthalpies in kJ/mol, ±2 kJ/mol)

O=CC1CC(Br)C(=O)O1 + [H][H] (hydrogen) → C=O (formaldehyde) + O=C1OCCC1Br: ΔH -9 kJ/mol
  broken: C-C in O=CC1CC(Br)C(=O)O1 335, H-H in [H][H] (hydrogen) 435
  formed: C-H in C=O (formaldehyde) 368, C-H in O=C1OCCC1Br 411